**Reaction enthalpies from bond strengths, computed (gas phase, 298.15 K, bond dissociation enthalpies in kJ/mol, from a machine-learned potential, ±3 kJ/mol)**

C1CCC(CNc2nnno2)CC1 + ClCl -> Cl + ClC1(CNc2nnno2)CCCCC1
Broken: H-C in C1CCC(CNc2nnno2)CC1 411, Cl-Cl in ClCl 242
Formed: H-Cl in Cl 431, C-Cl in ClC1(CNc2nnno2)CCCCC1 366
ΔH = 653 - 797 = -144 kJ/mol